## Computed vibrations (isolated molecules, harmonic)

### OC[C@H]1C[C@H]2OCCCC[C@H]2S1, C9H16O2S

Vibrational wavenumbers, cm⁻¹: 36, 94, 149, 161, 221, 246, 254, 284, 288, 321, 384, 411, 444, 480, 507, 510, 599, 618, 688, 773, 790, 837, 876, 900, 920, 953, 964, 980, 998, 1032, 1047, 1083, 1111, 1121, 1128, 1155, 1163, 1170, 1214, 1229, 1235, 1263, 1273, 1289, 1295, 1324, 1343, 1350, 1359, 1384, 1391, 1397, 1403, 1405, 1415, 1432, 1477, 1487, 1496, 1500, 1513, 1514, 2979, 3007, 3013, 3015, 3032, 3040, 3058, 3062, 3063, 3072, 3081, 3087, 3087, 3090, 3117, 3755
Zero-point energy: 647.4 kJ/mol
Entropy at 298.15 K (vibrations below 60 cm^-1 counted as 60): 435.5 J/(mol K)
Rotational constants (GHz): 1.575, 0.532, 0.489

### OC[C@H]1C[C@H]2OCCCC[C@@H]2S1, C9H16O2S

Vibrational wavenumbers, cm⁻¹: 43, 88, 139, 150, 182, 224, 258, 292, 311, 350, 359, 402, 441, 452, 480, 521, 573, 628, 683, 782, 805, 824, 875, 908, 936, 945, 969, 985, 1014, 1041, 1052, 1096, 1116, 1120, 1130, 1149, 1161, 1184, 1203, 1215, 1248, 1261, 1271, 1287, 1298, 1309, 1334, 1351, 1370, 1374, 1395, 1396, 1401, 1406, 1421, 1431, 1490, 1494, 1499, 1503, 1512, 1517, 2996, 3002, 3013, 3027, 3034, 3035, 3049, 3057, 3062, 3070, 3078, 3084, 3084, 3098, 3114, 3756
Zero-point energy: 647.2 kJ/mol
Entropy at 298.15 K (vibrations below 60 cm^-1 counted as 60): 439.3 J/(mol K)
Rotational constants (GHz): 1.682, 0.522, 0.444

### OC[C@H]1C[C@@H]2OCCCC[C@H]2S1, C9H16O2S

Vibrational wavenumbers, cm⁻¹: 45, 87, 139, 158, 184, 228, 248, 294, 318, 346, 363, 400, 440, 456, 490, 517, 588, 611, 746, 780, 806, 823, 864, 892, 932, 939, 973, 982, 1025, 1032, 1040, 1093, 1098, 1117, 1134, 1153, 1171, 1176, 1198, 1204, 1250, 1260, 1275, 1288, 1309, 1312, 1332, 1347, 1370, 1372, 1392, 1398, 1402, 1409, 1423, 1429, 1488, 1490, 1493, 1503, 1511, 1517, 3005, 3014, 3022, 3034, 3035, 3040, 3049, 3056, 3071, 3075, 3077, 3084, 3087, 3096, 3110, 3752
Zero-point energy: 647.6 kJ/mol
Entropy at 298.15 K (vibrations below 60 cm^-1 counted as 60): 438.2 J/(mol K)
Rotational constants (GHz): 1.372, 0.597, 0.526